Calculated deprotonation enthalpies (isolated molecules, 298.15 K, from a machine-learned potential, ±3 kJ/mol)

**COC1COC(OCNc2cc(Cl)cc3c2OC(S(C)(=O)=O)N3)O1**

ion formed,atom,deprotonation enthalpy (kJ/mol)
COC1COC(OCNc2cc(Cl)cc3c2OC(S(C)(=O)=O)[N-]3)O1,N,1402.5
COC1COC(OC[N-]c2cc(Cl)cc3c2OC(S(C)(=O)=O)N3)O1,N,1443.8
[CH2-]S(=O)(=O)C1Nc2cc(Cl)cc(NCOC3OCC(OC)O3)c2O1,C,1477.6
COC1COC(OCNc2cc(Cl)cc3c2O[C-](S(C)(=O)=O)N3)O1,C,1510.1

**COC1COCC(C(F)(F)C(=O)OCO)CC1S(C)(=O)=O**

ion formed,atom,deprotonation enthalpy (kJ/mol)
COC1COCC(C(F)(F)C(=O)OCO)C[C-]1S(C)(=O)=O,C,1460.9
[CH2-]S(=O)(=O)C1CC(C(F)(F)C(=O)OCO)COCC1OC,C,1478.8